# Calculated bond dissociation enthalpies (gas phase, 298.15 K, from a machine-learned potential, ±0.4 kcal/mol)

## C=CCOCN

bond: radicals formed | bond dissociation enthalpy (kcal/mol)
C-H: [CH]=CCOCN + [H] (hydrogen atom) | 111.4
C-H: C=[C]COCN + [H] (hydrogen atom) | 109.1
N-H: C=CCOC[NH] + [H] (hydrogen atom) | 102.5
C-C: [CH]=C (vinyl radical) + [CH2]OCN | 96.3
C-H: C=CCO[CH]N + [H] (hydrogen atom) | 94.9
C-N: [CH2]OCC=C + [NH2] (amino radical) | 88.1
C-O: C=CC[O] + [CH2]N | 84.1
C-H: C=C[CH]OCN + [H] (hydrogen atom) | 80.4
C-O: [CH2]C=C (allyl radical) + NC[O] | 70.0

## C=CCOCS

C-H: [CH]=CCOCS + [H] (hydrogen atom) | 111.0
C-H: C=[C]COCS + [H] (hydrogen atom) | 108.8
C-C: [CH]=C (vinyl radical) + [CH2]OCS | 97.6
C-H: C=CCO[CH]S + [H] (hydrogen atom) | 93.9
S-H: C=CCOC[S] + [H] (hydrogen atom) | 86.8
C-H: C=C[CH]OCS + [H] (hydrogen atom) | 81.5
C-O: C=CC[O] + [CH2]S | 80.5
C-S: [CH2]OCC=C + [SH] (sulfanyl radical) | 72.5
C-O: [CH2]C=C (allyl radical) + [O]CS | 70.6

## C=CCOC[N+](=O)[O-]

C-H: [CH]=CCOC[N+](=O)[O-] + [H] (hydrogen atom) | 111.5
C-H: C=[C]COC[N+](=O)[O-] + [H] (hydrogen atom) | 109.6
C-C: [CH]=C (vinyl radical) + [CH2]OC[N+](=O)[O-] | 100.0
C-H: C=CCO[CH][N+](=O)[O-] + [H] (hydrogen atom) | 93.5
C-O: C=CC[O] + [CH2][N+](=O)[O-] | 87.4
C-H: C=C[CH]OC[N+](=O)[O-] + [H] (hydrogen atom) | 83.8
C-O: [CH2]C=C (allyl radical) + [O]C[N+](=O)[O-] | 72.8
C-N: [CH2]OCC=C + O=[N+][O-] | 59.3

## C=CCOCc1ccc(F)cc1

C-F: C=CCOCc1cc[c]cc1 + [F] (fluorine atom) | 126.6
C-H: C=CCOCc1c[c]c(F)cc1 + [H] (hydrogen atom) | 115.0
C-H: C=CCOCc1[c]cc(F)cc1 + [H] (hydrogen atom) | 113.5
C-H: [CH]=CCOCc1ccc(F)cc1 + [H] (hydrogen atom) | 111.4
C-H: C=[C]COCc1ccc(F)cc1 + [H] (hydrogen atom) | 109.1
C-C: [CH2]OCC=C + Fc1cc[c]cc1 | 100.4
C-C: [CH]=C (vinyl radical) + [CH2]OCc1ccc(F)cc1 | 97.6
C-H: C=CCO[CH]c1ccc(F)cc1 + [H] (hydrogen atom) | 84.0
C-H: C=C[CH]OCc1ccc(F)cc1 + [H] (hydrogen atom) | 81.2
C-O: C=CC[O] + [CH2]c1ccc(F)cc1 | 73.8
C-O: [CH2]C=C (allyl radical) + [O]Cc1ccc(F)cc1 | 71.2

## C=CCOCc1ccccc1

C-H: C=CCOCc1[c]cccc1 + [H] (hydrogen atom) | 112.6
C-H: C=CCOCc1cc[c]cc1 + [H] (hydrogen atom) | 112.5
C-H: C=CCOCc1c[c]ccc1 + [H] (hydrogen atom) | 112.5
C-H: [CH]=CCOCc1ccccc1 + [H] (hydrogen atom) | 111.1
C-H: C=[C]COCc1ccccc1 + [H] (hydrogen atom) | 108.8
C-C: [CH2]OCC=C + [c]1ccccc1 (phenyl radical) | 99.3
C-C: [CH]=C (vinyl radical) + [CH2]OCc1ccccc1 | 97.3
C-H: C=CCO[CH]c1ccccc1 + [H] (hydrogen atom) | 83.7
C-H: C=C[CH]OCc1ccccc1 + [H] (hydrogen atom) | 80.8
C-O: C=CC[O] + [CH2]c1ccccc1 (benzyl radical) | 73.4
C-O: [CH2]C=C (allyl radical) + [O]Cc1ccccc1 | 70.7

## CC#CCOCC(C)=O

C-C: [CH3] (methyl radical) + [C]#CCOCC(C)=O | 125.9
C-C: [C]#CC + [CH2]OCC(C)=O | 119.8
C-H: [CH2]C(=O)COCC#CC + [H] (hydrogen atom) | 95.7
C-H: [CH2]C#CCOCC(C)=O + [H] (hydrogen atom) | 91.4
C-H: CC#CCO[CH]C(C)=O + [H] (hydrogen atom) | 84.9
C-H: CC#C[CH]OCC(C)=O + [H] (hydrogen atom) | 84.8
C-C: CC#CCOC[C]=O + [CH3] (methyl radical) | 84.4
C-C: [CH2]OCC#CC + C[C]=O (acetyl radical) | 79.7
C-O: CC#CC[O] + [CH2]C(C)=O | 79.6
C-O: [CH2]C#CC + CC(=O)C[O] | 71.6

## CC#CCOCF

C-C: [CH3] (methyl radical) + [C]#CCOCF | 126.1
C-C: [C]#CC + [CH2]OCF | 121.0
C-F: [CH2]OCC#CC + [F] (fluorine atom) | 116.5
C-H: CC#CCO[CH]F + [H] (hydrogen atom) | 100.2
C-O: CC#CC[O] + [CH2]F | 94.9
C-H: [CH2]C#CCOCF + [H] (hydrogen atom) | 91.3
C-H: CC#C[CH]OCF + [H] (hydrogen atom) | 86.8
C-O: [CH2]C#CC + [O]CF | 70.6

## CC#CCOC[SiH3]

C-C: [CH3] (methyl radical) + [C]#CCOC[SiH3] | 125.6
C-C: [C]#CC + [CH2]OC[SiH3] | 119.6
Si-H: CC#CCOC[SiH2] + [H] (hydrogen atom) | 92.7
C-H: [CH2]C#CCOC[SiH3] + [H] (hydrogen atom) | 91.1
C-H: CC#CCO[CH][SiH3] + [H] (hydrogen atom) | 90.7
C-H: CC#C[CH]OC[SiH3] + [H] (hydrogen atom) | 84.5
C-O: CC#CC[O] + [CH2][SiH3] | 79.9
C-Si: [CH2]OCC#CC + [SiH3] | 79.5
C-O: [CH2]C#CC + [O]C[SiH3] | 65.1